**Computed reaction enthalpies from bond strengths (isolated molecules, 298.15 K, bond dissociation enthalpies in kcal/mol, ±0.5 kcal/mol)**

CN=C(CCN)OC + ammonia (N) -> NCN + CN=C(C)OC
Broken: C-C in CN=C(CCN)OC 75.8, N-H in ammonia (N) 107.2
Formed: C-N in NCN 81.9, C-H in CN=C(C)OC 95.4
ΔH = 183.0 - 177.3 = 5.7 kcal/mol

CN=C(CN)CC(F)F + chloromethane (CCl) -> CN=C(C)CN + FC(F)CCl
Broken: C-C in CN=C(CN)CC(F)F 87.7, C-Cl in chloromethane (CCl) 83.6
Formed: C-C in CN=C(C)CN 87.7, C-Cl in FC(F)CCl 83.8
ΔH = 171.3 - 171.5 = -0.2 kcal/mol